Geometry and vibrations of CC(C)(C)[C@@H](Sc1ncns1)c1cccc2oc3ccccc3c12, C19H18N2OS2 (computed, gas phase, Å, at the energy minimum)

42
C19H18N2OS2
H -1.92 4.17 3.27
C 2.38 0.81 -2.41
H 1.85 1.75 -2.25
C -3.59 0.20 -1.91
O -1.31 -0.34 3.27
H 2.05 1.34 0.28
C -1.60 3.26 2.78
C -0.20 -3.20 1.31
H 3.64 0.63 -0.04
C 0.18 -2.52 0.15
C -0.76 0.95 1.46
H 0.54 -3.08 -0.70
C -1.75 -0.77 -2.54
S -0.07 -1.19 -2.71
N -4.18 -0.62 -2.75
H -0.10 -4.28 1.34
C -1.27 0.92 2.76
H -1.00 -3.04 3.31
H 2.43 -0.28 0.87
S -3.00 -1.56 -3.43
C -1.10 3.33 1.47
H 2.10 0.42 -3.38
H 2.70 -2.20 -0.74
H -1.04 4.28 0.97
H 3.45 1.04 -2.43
H -4.17 0.90 -1.34
C 0.08 -1.13 0.05
C 0.55 -0.39 -1.18
C 2.09 -0.18 -1.28
C -1.70 2.05 3.45
H -0.31 2.27 -0.21
C -0.45 -0.44 1.14
C -0.70 -2.53 2.41
C -0.81 -1.16 2.29
H -2.08 1.97 4.45
N -2.23 0.16 -1.75
H 3.91 -1.28 -1.63
C -0.68 2.18 0.80
C 2.84 -1.49 -1.55
H 2.53 -1.96 -2.48
C 2.58 0.41 0.04
H 0.09 0.59 -1.19

Frequencies (harmonic, cm-1): 20, 25, 36, 49, 60, 84, 113, 117, 140, 174, 212, 226, 237, 245, 261, 271, 284, 296, 307, 319, 336, 356, 389, 414, 433, 437, 462, 495, 536, 539, 552, 564, 580, 616, 632, 638, 666, 680, 737, 746, 757, 765, 776, 777, 786, 813, 827, 861, 865, 876, 907, 925, 933, 947, 952, 957, 965, 983, 989, 1016, 1021, 1043, 1050, 1059, 1070, 1088, 1132, 1170, 1180, 1191, 1198, 1212, 1249, 1259, 1266, 1274, 1288, 1300, 1301, 1323, 1336, 1357, 1372, 1376, 1404, 1406, 1433, 1461, 1486, 1489, 1491, 1492, 1498, 1509, 1512, 1512, 1524, 1531, 1626, 1632, 1646, 1675, 3028, 3030, 3033, 3100, 3102, 3109, 3116, 3118, 3121, 3128, 3188, 3189, 3202, 3203, 3215, 3218, 3219, 3226
Zero-point energy: 8.986 eV
Entropy at 298.15 K (vibrations below 60 cm^-1 counted as 60): 625.3 J/(mol K)
Rotational constants (GHz): 0.260, 0.185, 0.158